# Reaction thermochemistry, calculated (isolated molecules, 298.15 K, from a machine-learned potential, ±2 kJ/mol)

{"reaction": "CC(C)CN(C)C + ClCl = CN(C)CC(C)(C)Cl + Cl", "reaction_enthalpy_kj_per_mol": -135.2}
{"reaction": "CC(C)N[N+](=O)[O-] + ClCl = CC(C)(Cl)N[N+](=O)[O-] + Cl", "reaction_enthalpy_kj_per_mol": -122.7}
{"reaction": "CC(C)OP(=O)(O)O + ClCl = CC(C)(Cl)OP(=O)(O)O + Cl", "reaction_enthalpy_kj_per_mol": -129.4}
{"reaction": "CC(C)OS(=O)(=O)O + O = CC(C)O + O=S(=O)(O)O", "reaction_enthalpy_kj_per_mol": 25.5}
{"reaction": "CC(C)P(=O)(O)O + ClCl = CC(C)(Cl)P(=O)(O)O + Cl", "reaction_enthalpy_kj_per_mol": -120.1}
{"reaction": "CC(C)P(C)(C)=O + C = CC + CCP(C)(C)=O", "reaction_enthalpy_kj_per_mol": 13.2}
{"reaction": "CC(C)S + ClCl = CC(S)CCl + Cl", "reaction_enthalpy_kj_per_mol": -120.3}
{"reaction": "CC(C)[N+](=O)[O-] + C = CC + CC[N+](=O)[O-]", "reaction_enthalpy_kj_per_mol": 25.9}